**Acidities of CS(=O)(=O)C1CC(Br)CO1, computed (gas phase, 298.15 K, machine-learned potential, ±2 kJ/mol)**

ion formed: atom | deprotonation enthalpy (kJ/mol)
- [CH2-]S(=O)(=O)C1CC(Br)CO1: C | 1505.3
- CS(=O)(=O)[C-]1CC(Br)CO1: C | 1527.9